Acidities of CSC(=O)C(N)=O, computed (isolated molecules, 298.15 K, ±1.8 kJ/mol):

| ion formed | atom | deprotonation enthalpy (kJ/mol) |
| --- | --- | --- |
| CSC(=O)C([NH-])=O | N | 1466.4 |